Conformers (calculated, gas phase, atoms numbered as in the SMILES, hydrogens last, from a machine-learned potential, ±0.1 kcal/mol)

O=[N+]([O-])N1CCO[C@H](Cl)C1

{"conformer": "1", "shape": "O1-N2-N4-C5 -157°", "delta_e_kcal_per_mol": 0.00}
{"conformer": "2", "shape": "O1-N2-N4-C5 169°", "delta_e_kcal_per_mol": 1.03}
{"conformer": "3", "shape": "O1-N2-N4-C5 159°", "delta_e_kcal_per_mol": 2.07}
{"conformer": "4", "shape": "O1-N2-N4-C5 -156°", "delta_e_kcal_per_mol": 2.43}
{"conformer": "5", "shape": "O1-N2-N4-C5 -17°", "delta_e_kcal_per_mol": 3.70}

CS(=O)(=O)[C@H]1CCNC(=O)C1

{"conformer": "1", "shape": "C1-S2-C5-C6 178°", "delta_e_kcal_per_mol": 0.00}
{"conformer": "2", "shape": "C1-S2-C5-C6 165°", "delta_e_kcal_per_mol": 0.88}
{"conformer": "3", "shape": "C1-S2-C5-C6 67°", "delta_e_kcal_per_mol": 1.11}
{"conformer": "4", "shape": "C1-S2-C5-C6 -61°", "delta_e_kcal_per_mol": 1.14}
{"conformer": "5", "shape": "C1-S2-C5-C6 -73°", "delta_e_kcal_per_mol": 2.13}

O[C@H](c1cccnn1)[C@]1(Cl)NN[C@@H]2SCC[C@@H]21

{"conformer": "1", "shape": "H18-O1-C2-C3 -178°; O1-C2-C3-C4 -14°; O1-C2-C9-Cl10 72°", "delta_e_kcal_per_mol": 0.00}
{"conformer": "2", "shape": "H18-O1-C2-C3 61°; O1-C2-C3-C4 121°; O1-C2-C9-Cl10 177°", "delta_e_kcal_per_mol": 1.74}
{"conformer": "3", "shape": "H18-O1-C2-C3 5°; O1-C2-C3-C4 170°; O1-C2-C9-Cl10 -63°; hydrogen bond O1-H···N8 1.92 Å", "delta_e_kcal_per_mol": 1.97}
{"conformer": "4", "shape": "H18-O1-C2-C3 -84°; O1-C2-C3-C4 -26°; O1-C2-C9-Cl10 65°", "delta_e_kcal_per_mol": 1.99}

C=C/C=C(/C(=O)[N+](=O)[O-])C1CCC1

{"conformer": "1", "shape": "C1-C2-C3-C4 -180°; C3-C4-C5-O6 20°; C4-C5-N7-O8 -131°; C3-C4-C10-C11 -142°", "delta_e_kcal_per_mol": 0.00}
{"conformer": "2", "shape": "C1-C2-C3-C4 -179°; C3-C4-C5-O6 -17°; C4-C5-N7-O8 -65°; C3-C4-C10-C11 -59°", "delta_e_kcal_per_mol": 1.58}
{"conformer": "3", "shape": "C1-C2-C3-C4 -37°; C3-C4-C5-O6 23°; C4-C5-N7-O8 47°; C3-C4-C10-C11 -142°", "delta_e_kcal_per_mol": 3.36}

C=C/C=C(\C(=O)[N+](=O)[O-])C1CCC1

{"conformer": "1", "shape": "C1-C2-C3-C4 -179°; C3-C4-C5-O6 -16°; C4-C5-N7-O8 -62°; C3-C4-C10-C11 128°", "delta_e_kcal_per_mol": 0.00}
{"conformer": "2", "shape": "C1-C2-C3-C4 180°; C3-C4-C5-O6 -13°; C4-C5-N7-O8 108°; C3-C4-C10-C11 23°", "delta_e_kcal_per_mol": 0.94}
{"conformer": "3", "shape": "C1-C2-C3-C4 -179°; C3-C4-C5-O6 -159°; C4-C5-N7-O8 64°; C3-C4-C10-C11 -123°", "delta_e_kcal_per_mol": 1.19}
{"conformer": "4", "shape": "C1-C2-C3-C4 -180°; C3-C4-C5-O6 -12°; C4-C5-N7-O8 100°; C3-C4-C10-C11 12°", "delta_e_kcal_per_mol": 1.84}

CC(C)(C)N1CCC(C#N)CC1

{"conformer": "1", "shape": "C1-C2-N5-C6 175°; C2 on N5 equatorial; C9 on C8 axial", "delta_e_kcal_per_mol": 0.00}
{"conformer": "2", "shape": "C1-C2-N5-C6 175°; C2 on N5 equatorial; C9 on C8 equatorial", "delta_e_kcal_per_mol": 0.12}
{"conformer": "3", "shape": "C1-C2-N5-C6 48°", "delta_e_kcal_per_mol": 4.95}
{"conformer": "4", "shape": "C1-C2-N5-C6 -55°", "delta_e_kcal_per_mol": 5.57}
{"conformer": "5", "shape": "C1-C2-N5-C6 -66°", "delta_e_kcal_per_mol": 6.84}